**Enthalpies of isomers of C14H17F3O (calculated, isolated molecules, 298.15 K, ±0.012 eV)**

isomer: relative enthalpy (eV)
- CC(C)(C)/C=C\[C@@H](O)c1ccc(C(F)(F)F)cc1: 0.201
- CC(C)(C)/C=C/[C@@H](O)c1ccc(C(F)(F)F)cc1: 0.000